## Reaction enthalpies from bond strengths (calculated, gas phase, 298.15 K, bond dissociation enthalpies in kJ/mol, from a machine-learned potential, ±2 kJ/mol)

C#Cc1ccc(Cl)o1 + ClCl → Cl + C#Cc1oc(Cl)cc1Cl: ΔH -107.4 kJ/mol
  broken: H-C in C#Cc1ccc(Cl)o1 504.2, Cl-Cl in ClCl 242.0
  formed: H-Cl in Cl 431.1, C-Cl in C#Cc1oc(Cl)cc1Cl 422.5

CC(=O)Oc1ccco1 + N → CC(N)=O + Oc1ccco1: ΔH -11.5 kJ/mol
  broken: C-O in CC(=O)Oc1ccco1 232.2, N-H in N 448.6
  formed: C-N in CC(N)=O 410.2, O-H in Oc1ccco1 282.1